**Bond strengths (calculated, gas phase, 298.15 K, machine-learned potential, ±2 kJ/mol)**

**CC(C)(C)c1ccc(C(C)(C)C)nc1**

bond	radicals formed	bond dissociation enthalpy (kJ/mol)
C-C	[CH3] + C[C](C)c1ccc(C(C)(C)C)nc1	321.7
C-C	C[C](C)C + CC(C)(C)c1cc[c]cn1	415.7
C-C	CC(C)(C)c1cc[c]nc1 + C[C](C)C	401.4
C-C	C[C](C)c1ccc(C(C)(C)C)cn1 + [CH3]	319.4
C-H	[CH2]C(C)(C)c1ccc(C(C)(C)C)nc1 + [H]	428.6
C-H	CC(C)(C)c1[c]cc(C(C)(C)C)nc1 + [H]	461.8
C-H	CC(C)(C)c1c[c]c(C(C)(C)C)nc1 + [H]	465.6
C-H	[CH2]C(C)(C)c1ccc(C(C)(C)C)cn1 + [H]	427.7
C-H	CC(C)(C)c1[c]nc(C(C)(C)C)cc1 + [H]	439.7

**CC(C)(C)c1ccc(C(N)=O)cn1**

bond	radicals formed	bond dissociation enthalpy (kJ/mol)
C-C	[CH3] + C[C](C)c1ccc(C(N)=O)cn1	315.0
C-C	C[C](C)C + NC(=O)c1cc[c]nc1	404.7
C-C	CC(C)(C)c1cc[c]cn1 + N[C]=O	424.1
C-N	CC(C)(C)c1ccc([C]=O)cn1 + [NH2]	412.0
C-H	[CH2]C(C)(C)c1ccc(C(N)=O)cn1 + [H]	428.1
C-H	CC(C)(C)c1[c]cc(C(N)=O)cn1 + [H]	468.5
C-H	CC(C)(C)c1c[c]c(C(N)=O)cn1 + [H]	461.9
N-H	CC(C)(C)c1ccc(C([NH])=O)cn1 + [H]	463.6
C-H	CC(C)(C)c1ccc(C(N)=O)[c]n1 + [H]	434.2